## Calculated enthalpies of isomers (gas phase, 298.15 K)

### C7H15NO2SSi (±2 kJ/mol)

isomer                                    ΔH relative to the lowest isomer listed (kJ/mol)
C[Si](C)(C)CC(=O)SCC(N)=O                 0.0
C[Si](C)(C)[C@@H](C#N)CS(C)(=O)=O         131.1
C[Si](C)(C)C[C@@H](C#N)S(C)(=O)=O         151.8
C[S@@](=O)[C@H]1C(=O)N[C@@H]1[Si](C)(C)C  202.7

### C6H7NO2 (±0.8 kJ/mol)

isomer                 ΔH relative to the lowest isomer listed (kJ/mol)
N#CC[C@@H](O)/C=C/C=O  0.0
N#CC[C@@H](O)/C=C\C=O  3.8

### C14H21F3N2O4 (±4 kJ/mol)

isomer                                                            ΔH relative to the lowest isomer listed (kJ/mol)
COC(=O)[C@@H]1[C@@H](C(N)=O)[C@@]2(OC)CCCC[C@H]2N[C@@H]1C(F)(F)F  0.0
N[C@@H](Cc1cc(OCO)oc1C(F)(F)F)O[C@@H]1CCCCCN1                     199.6

### C15H20N4O2S (±1.3 kJ/mol)

isomer                                                ΔH relative to the lowest isomer listed (kJ/mol)
O=C(O[C@@H]1SCC[C@H]2CCC[C@@H]3CCN[C@@]321)c1cnncn1   0.0
O=C(O[C@@H]1SCC[C@@H]2CCC[C@@H]3CCN[C@@]321)c1cnncn1  5.7
O=C(O[C@@H]1SCC[C@@H]2CCC[C@H]3CCN[C@]321)c1cnncn1    15.5

### C15H14N3P (±1.2 kJ/mol)

isomer                               ΔH relative to the lowest isomer listed (kJ/mol)
C[P@@](C/C=C/c1ccccc1)c1nccc(C#N)n1  0.0
C[P@@](C/C=C\c1ccccc1)c1nccc(C#N)n1  3.6

### C8H14O2 (±0.8 kJ/mol)

isomer                     ΔH relative to the lowest isomer listed (kJ/mol)
C[C@@H]1CC[C@@H](CCO)C1=O  0.0
C[C@@H]1CC[C@H](CCO)C1=O   3.4